Proton affinities, computed (gas phase, 298.15 K, from a machine-learned potential, ±0.5 kcal/mol):

O=Cc1nc(Cc2ccccc2)c[nH]1

ion formed: atom, proton affinity (kcal/mol)
O=Cc1[nH]cc(Cc2ccccc2)[nH+]1: N, 222.7
[OH+]=Cc1nc(Cc2ccccc2)c[nH]1: O, 205.6

CO[SiH2]c1ccc(C)cc1

C[OH+][SiH2]c1ccc(C)cc1: O, 198.6

O=CC1CCN(Cc2ccccc2)CC1

O=CC1CC[NH+](Cc2ccccc2)CC1: N, 232.7

Clc1cnc(C2CC2)cn1

Clc1c[nH+]c(C2CC2)cn1: N, 211.1
Clc1cnc(C2CC2)c[nH+]1: N, 210.2

CS(=O)(=O)C(F)Cl

CS(=O)(=[OH+])C(F)Cl: O, 180.7

NC(=O)c1cscc1S

NC(=[OH+])c1cscc1S: O, 216.0